# Conformers (calculated, gas phase, atoms numbered as in the SMILES, hydrogens last, from a machine-learned potential, ±0.4 kJ/mol)

## Fc1ccc(CSSCc2ccccc2)cc1

conformer: shape, energy above the lowest (kJ/mol)
1: C4-C5-C6-S7 70°; C5-C6-S7-S8 58°; C6-S7-S8-C9 90°; S7-S8-C9-C10 -64°; S8-C9-C10-C11 -76°, 0.00
2: C4-C5-C6-S7 96°; C5-C6-S7-S8 180°; C6-S7-S8-C9 91°; S7-S8-C9-C10 -59°; S8-C9-C10-C11 102°, 0.36
3: C4-C5-C6-S7 77°; C5-C6-S7-S8 61°; C6-S7-S8-C9 -91°; S7-S8-C9-C10 -58°; S8-C9-C10-C11 -70°, 1.65
4: C4-C5-C6-S7 -74°; C5-C6-S7-S8 -63°; C6-S7-S8-C9 118°; S7-S8-C9-C10 -68°; S8-C9-C10-C11 -73°, 8.64

## N#CCCSSCC(F)F

1: C2-C3-C4-S5 179°; C3-C4-S5-S6 58°; C4-S5-S6-C7 89°; S5-S6-C7-C8 -99°; S6-C7-C8-F9 -58°, 0.00
2: C2-C3-C4-S5 -58°; C3-C4-S5-S6 -59°; C4-S5-S6-C7 97°; S5-S6-C7-C8 70°; S6-C7-C8-F9 63°, 0.07
3: C2-C3-C4-S5 179°; C3-C4-S5-S6 64°; C4-S5-S6-C7 95°; S5-S6-C7-C8 -61°; S6-C7-C8-F9 -177°, 0.39
4: C2-C3-C4-S5 -68°; C3-C4-S5-S6 112°; C4-S5-S6-C7 -96°; S5-S6-C7-C8 -69°; S6-C7-C8-F9 178°, 2.63
5: C2-C3-C4-S5 61°; C3-C4-S5-S6 -123°; C4-S5-S6-C7 82°; S5-S6-C7-C8 -108°; S6-C7-C8-F9 -65°, 3.27

## N#CCCSSCC1CCC1

1: C2-C3-C4-S5 177°; C3-C4-S5-S6 -62°; C4-S5-S6-C7 -92°; S5-S6-C7-C8 65°; S6-C7-C8-C9 62°, 0.00
2: C2-C3-C4-S5 56°; C3-C4-S5-S6 57°; C4-S5-S6-C7 -93°; S5-S6-C7-C8 -53°; S6-C7-C8-C9 -170°, 1.37
3: C2-C3-C4-S5 -179°; C3-C4-S5-S6 67°; C4-S5-S6-C7 86°; S5-S6-C7-C8 69°; S6-C7-C8-C9 172°, 1.69
4: C2-C3-C4-S5 179°; C3-C4-S5-S6 -68°; C4-S5-S6-C7 -87°; S5-S6-C7-C8 -179°; S6-C7-C8-C9 -70°, 4.44
5: C2-C3-C4-S5 178°; C3-C4-S5-S6 -67°; C4-S5-S6-C7 -84°; S5-S6-C7-C8 -177°; S6-C7-C8-C9 173°, 4.55

## N#CCCSSCC=O

1: C2-C3-C4-S5 52°; C3-C4-S5-S6 53°; C4-S5-S6-C7 -97°; S5-S6-C7-C8 106°; S6-C7-C8-O9 5°, 0.00
2: C2-C3-C4-S5 -176°; C3-C4-S5-S6 -52°; C4-S5-S6-C7 -86°; S5-S6-C7-C8 80°; S6-C7-C8-O9 -6°, 0.19
3: C2-C3-C4-S5 179°; C3-C4-S5-S6 -66°; C4-S5-S6-C7 -83°; S5-S6-C7-C8 -60°; S6-C7-C8-O9 124°, 1.24
4: C2-C3-C4-S5 63°; C3-C4-S5-S6 60°; C4-S5-S6-C7 89°; S5-S6-C7-C8 -76°; S6-C7-C8-O9 109°, 1.64
5: C2-C3-C4-S5 -176°; C3-C4-S5-S6 -66°; C4-S5-S6-C7 93°; S5-S6-C7-C8 54°; S6-C7-C8-O9 -122°, 3.48

## N#CCCSSCCC#N

1: C2-C3-C4-S5 -61°; C3-C4-S5-S6 -66°; C4-S5-S6-C7 117°; S5-S6-C7-C8 -66°; S6-C7-C8-C9 -61°, 0.00
2: C2-C3-C4-S5 -180°; C3-C4-S5-S6 67°; C4-S5-S6-C7 87°; S5-S6-C7-C8 67°; S6-C7-C8-C9 -180°, 1.21
3: C2-C3-C4-S5 -173°; C3-C4-S5-S6 -54°; C4-S5-S6-C7 -93°; S5-S6-C7-C8 58°; S6-C7-C8-C9 53°, 1.38
4: C2-C3-C4-S5 -55°; C3-C4-S5-S6 -58°; C4-S5-S6-C7 97°; S5-S6-C7-C8 -152°; S6-C7-C8-C9 66°, 1.87
5: C2-C3-C4-S5 64°; C3-C4-S5-S6 67°; C4-S5-S6-C7 86°; S5-S6-C7-C8 67°; S6-C7-C8-C9 -178°, 3.14

## N#CCCSSCCC(=O)O

1: C2-C3-C4-S5 59°; C3-C4-S5-S6 60°; C4-S5-S6-C7 -95°; S5-S6-C7-C8 168°; S6-C7-C8-C9 -74°, 0.00
2: C2-C3-C4-S5 -179°; C3-C4-S5-S6 66°; C4-S5-S6-C7 85°; S5-S6-C7-C8 70°; S6-C7-C8-C9 69°, 1.33
3: C2-C3-C4-S5 -66°; C3-C4-S5-S6 -66°; C4-S5-S6-C7 -85°; S5-S6-C7-C8 -67°; S6-C7-C8-C9 178°, 4.29
4: C2-C3-C4-S5 -180°; C3-C4-S5-S6 -65°; C4-S5-S6-C7 -97°; S5-S6-C7-C8 65°; S6-C7-C8-C9 176°, 4.39
5: C2-C3-C4-S5 -178°; C3-C4-S5-S6 68°; C4-S5-S6-C7 87°; S5-S6-C7-C8 66°; S6-C7-C8-C9 59°, 5.68